# Computed conformers (isolated molecules, atoms numbered as in the SMILES, hydrogens last, ±0.1 kcal/mol)

## N#CCC(=O)/C=C/C1CCC1

conformer: shape | relative energy (kcal/mol)
1: C2-C3-C4-O5 -120°; C3-C4-C6-C7 3°; C6-C7-C8-C9 127° | 0.00
2: C2-C3-C4-O5 -145°; C3-C4-C6-C7 176°; C6-C7-C8-C9 -129° | 0.22
3: C2-C3-C4-O5 -174°; C3-C4-C6-C7 178°; C6-C7-C8-C9 8° | 0.55
4: C2-C3-C4-O5 0°; C3-C4-C6-C7 0°; C6-C7-C8-C9 -52° | 2.89

## C=CCOc1cc(CNN)c(C)cc1NCc1ccccc1

1: C1-C2-C3-O4 1°; C2-C3-O4-C5 83°; C3-O4-C5-C6 -8°; C6-C7-C8-N9 -101°; C7-C8-N9-N10 170° | 0.00
2: C1-C2-C3-O4 4°; C2-C3-O4-C5 -180°; C3-O4-C5-C6 3°; C6-C7-C8-N9 -106°; C7-C8-N9-N10 71° | 0.06
3: C1-C2-C3-O4 -122°; C2-C3-O4-C5 -78°; C3-O4-C5-C6 -2°; C6-C7-C8-N9 -91°; C7-C8-N9-N10 61° | 1.27
4: C1-C2-C3-O4 -126°; C2-C3-O4-C5 -178°; C3-O4-C5-C6 -2°; C6-C7-C8-N9 -85°; C7-C8-N9-N10 -167° | 1.28
5: C1-C2-C3-O4 2°; C2-C3-O4-C5 -169°; C3-O4-C5-C6 -97°; C6-C7-C8-N9 -103°; C7-C8-N9-N10 171° | 1.46

## CC(=O)OCOC(=O)[C@H](N)F

1: C1-C2-O4-C5 178°; C2-O4-C5-O6 -82°; O4-C5-O6-C7 -81°; C5-O6-C7-O8 -1°; O6-C7-C9-N10 -148° | 0.00
2: C1-C2-O4-C5 -178°; C2-O4-C5-O6 82°; O4-C5-O6-C7 179°; C5-O6-C7-O8 0°; O6-C7-C9-N10 -150° | 0.72
3: C1-C2-O4-C5 178°; C2-O4-C5-O6 -175°; O4-C5-O6-C7 80°; C5-O6-C7-O8 3°; O6-C7-C9-N10 -147° | 1.12
4: C1-C2-O4-C5 179°; C2-O4-C5-O6 180°; O4-C5-O6-C7 -179°; C5-O6-C7-O8 1°; O6-C7-C9-N10 -148° | 2.45

## CC(=O)NC(=O)[C@H]1CCCCS[C@H](NO)[C@@]1(O)C=O

1: C1-C2-N4-C5 3°; C2-N4-C5-O6 -2°; N4-C5-C7-C8 109°; S12-C13-N14-O15 167°; C13-N14-O15-H35 131° | 0.00
2: C1-C2-N4-C5 7°; C2-N4-C5-O6 -2°; N4-C5-C7-C8 162°; S12-C13-N14-O15 155°; C13-N14-O15-H35 127°; hydrogen bond N4-H···O17 2.13 Å; hydrogen bond O17-H···O19 2.09 Å | 1.78
3: C1-C2-N4-C5 5°; C2-N4-C5-O6 -1°; N4-C5-C7-C8 117°; S12-C13-N14-O15 -70°; C13-N14-O15-H35 109°; hydrogen bond O17-H···O15 1.85 Å | 1.97
4: C1-C2-N4-C5 -177°; C2-N4-C5-O6 -165°; N4-C5-C7-C8 128°; S12-C13-N14-O15 61°; C13-N14-O15-H35 121°; hydrogen bond O17-H···O3 1.87 Å | 2.96
5: C1-C2-N4-C5 -1°; C2-N4-C5-O6 -4°; N4-C5-C7-C8 87°; S12-C13-N14-O15 -52°; C13-N14-O15-H35 64°; hydrogen bond O17-H···O15 2.02 Å | 5.57

## CC(=O)NC(=O)[C@H]1CCCCS[C@@H](NO)[C@]1(O)C=O

1: C1-C2-N4-C5 -4°; C2-N4-C5-O6 0°; N4-C5-C7-C8 -57°; S12-C13-N14-O15 -58°; C13-N14-O15-H35 51°; hydrogen bond N4-H···O17 2.27 Å; hydrogen bond O17-H···O19 1.96 Å | 0.00
2: C1-C2-N4-C5 2°; C2-N4-C5-O6 -3°; N4-C5-C7-C8 118°; S12-C13-N14-O15 -166°; C13-N14-O15-H35 -109°; hydrogen bond O15-H···O6 1.80 Å; hydrogen bond O17-H···O15 1.93 Å | 0.47
3: C1-C2-N4-C5 168°; C2-N4-C5-O6 -173°; N4-C5-C7-C8 95°; S12-C13-N14-O15 46°; C13-N14-O15-H35 72°; hydrogen bond O15-H···O17 2.02 Å; hydrogen bond O17-H···O6 2.02 Å | 1.37
4: C1-C2-N4-C5 -1°; C2-N4-C5-O6 -7°; N4-C5-C7-C8 -164°; S12-C13-N14-O15 -60°; C13-N14-O15-H35 -130°; hydrogen bond N4-H···O17 1.83 Å; hydrogen bond O17-H···O19 1.93 Å | 3.09
5: C1-C2-N4-C5 2°; C2-N4-C5-O6 -1°; N4-C5-C7-C8 89°; S12-C13-N14-O15 -144°; C13-N14-O15-H35 -63°; hydrogen bond O15-H···O17 2.01 Å; hydrogen bond O17-H···O6 1.85 Å | 4.54

## C#CCC(=O)C=O

1: C2-C3-C4-O5 1°; C3-C4-C6-O7 0° | 0.00
2: C2-C3-C4-O5 -109°; C3-C4-C6-O7 13° | 0.31
3: C2-C3-C4-O5 -130°; C3-C4-C6-O7 -172° | 4.21